Enthalpies of isomers, calculated (gas phase, 298.15 K, ±0.2 kcal/mol)

**C7H9F**

isomer: relative enthalpy (kcal/mol)
- C=C/C=C\C=C/CF: 3.4
- C=C/C=C/C=C\CF: 1.7
- C=C/C=C\C=C\CF: 1.5
- C=C/C=C/C=C/CF: 0.0

**C9H15NO3**

- CC(=O)N[C@H]1CCC[C@@H](C(C)=O)O1: 0.1
- CC(=O)N[C@H]1CCC[C@H](C(C)=O)O1: 0.0

**C11H15N7O2S**

- NC(=O)[C@H]1C[C@@](CO)(CSc2c[nH]cn2)c2[nH]nnc2N1: 2.8
- NC(=O)[C@H]1C[C@](CO)(CSc2c[nH]cn2)c2[nH]nnc2N1: 0.0